Electron affinities of radicals (calculated, isolated molecules, 298.15 K, machine-learned potential, ±0.6 kcal/mol)

radical,anion,electron affinity (kcal/mol)
[NH]CCC(=NO)Oc1ccccc1,[NH-]CCC(=NO)Oc1ccccc1,29.9
NCCC(=N[O])Oc1ccccc1,NCCC(=N[O-])Oc1ccccc1,46.4